Effects of one substituent (computed, isolated molecules, 298.15 K, from a machine-learned potential, ±3 kJ/mol)

**Bond dissociation enthalpy**

substituent,molecule,product,bond dissociation enthalpy (kJ/mol)
amino,CS(=O)(=O)c1cccc(NC(=O)CN)c1,CS(=O)(=O)c1cccc(NC(=O)[CH]N)c1 + [H],346.2
methylthio,CSCC(=O)Nc1cccc(S(C)(=O)=O)c1,CS[CH]C(=O)Nc1cccc(S(C)(=O)=O)c1 + [H],372.9
ethyl,CCCC(=O)Nc1cccc(S(C)(=O)=O)c1,CC[CH]C(=O)Nc1cccc(S(C)(=O)=O)c1 + [H],391.9
isopropyl,CC(C)CC(=O)Nc1cccc(S(C)(=O)=O)c1,CC(C)[CH]C(=O)Nc1cccc(S(C)(=O)=O)c1 + [H],393.4
nitro,CS(=O)(=O)c1cccc(NC(=O)C[N+](=O)[O-])c1,CS(=O)(=O)c1cccc(NC(=O)[CH][N+](=O)[O-])c1 + [H],400.0

**Hydrolysis of the C(=O)-O bond with O**

substituent,molecule,product,reaction enthalpy (kJ/mol)
isopropenyl,C=C(C)CC(NC(C)=O)OC(C)=O,C=C(C)CC(O)NC(C)=O + CC(=O)O,-6.3
acetyl,CC(=O)CC(NC(C)=O)OC(C)=O,CC(=O)CC(O)NC(C)=O + CC(=O)O,-3.7
H,CC(=O)NC(C)OC(C)=O,CC(=O)NC(C)O + CC(=O)O,0.1
difluoromethyl,CC(=O)NC(CC(F)F)OC(C)=O,CC(=O)NC(O)CC(F)F + CC(=O)O,1.5
trimethylsilyl,CC(=O)NC(C[Si](C)(C)C)OC(C)=O,CC(=O)NC(O)C[Si](C)(C)C + CC(=O)O,2.1

**Proton affinity**

substituent,molecule,product,proton affinity (kJ/mol)
4-cyanophenyl,C=CCCC(=O)OC(=O)Cc1ccc(C#N)cc1,C=CCCC(=[OH+])OC(=O)Cc1ccc(C#N)cc1,838.6
4-chlorophenyl,C=CCCC(=O)OC(=O)Cc1ccc(Cl)cc1,C=CCCC(=[OH+])OC(=O)Cc1ccc(Cl)cc1,847.1
phenyl,C=CCCC(=O)OC(=O)Cc1ccccc1,C=CCCC(=[OH+])OC(=O)Cc1ccccc1,854.7
acetamido,C=CCCC(=O)OC(=O)CNC(C)=O,C=CCCC(=[OH+])OC(=O)CNC(C)=O,865.9
2-hydroxyethyl,C=CCCC(=O)OC(=O)CCCO,C=CCCC(=[OH+])OC(=O)CCCO,868.8